Geometry, computed (gas phase, Å, at the energy minimum):

O=[N+]([O-])CO/C=C/c1ccco1, C7H7NO4:

19
O=[N+]([O-])CO/C=C/c1ccco1 C7H7NO4
C -3.2836 -0.5371 -1.1575
O 1.8021 1.2882 2.5212
C -2.7657 0.4221 -1.9602
H -4.2859 -0.9240 -1.1929
H 2.5494 -1.0415 0.5936
H 0.8837 1.5054 -1.2657
O -1.4659 0.6697 -1.6365
C -2.2312 -0.9175 -0.2661
H -3.1640 1.0025 -2.7710
C 0.1820 -0.0878 -0.0506
N 2.2612 0.2011 2.2465
C -1.1530 -0.1554 -0.5985
C 2.8240 -0.0205 0.8495
O 2.3824 0.9163 -0.0466
H 3.8978 0.0873 0.9603
O 2.3572 -0.7611 2.9931
H -2.2673 -1.6508 0.5198
H 0.3837 -0.7832 0.7522
C 1.0929 0.7865 -0.4905

Rotational constants (GHz): 2.347, 0.441, 0.401

O=[N+]([O-])c1ccc(/C=C/OCOC(F)(F)F)cc1, C10H8F3NO4:

26
O=[N+]([O-])c1ccc(/C=C/OCOC(F)(F)F)cc1 C10H8F3NO4
H -1.1291 0.0410 -0.9395
C -0.0804 0.1022 -0.6851
F -2.0130 -2.6877 -4.5885
F -0.4856 -3.3620 -3.2463
O 0.0989 1.7944 5.4372
C 0.2354 0.5789 0.6641
O 2.1555 2.2090 4.8971
O -1.5780 -1.4745 -2.7762
C -0.7732 0.5616 1.6341
H -0.9942 0.3980 -3.1700
C -0.5274 0.9709 2.9358
C 0.7469 1.4050 3.2620
C 1.7693 1.4540 2.3254
H 2.7423 1.8155 2.6181
H 1.9008 -0.3721 -1.2976
C -1.6456 -2.7138 -3.3036
N 1.0210 1.8358 4.6355
C -0.6152 -0.6036 -3.3606
C 1.5043 1.0488 1.0278
H 2.2891 1.1180 0.2883
H -1.2970 0.9544 3.6909
F -2.5476 -3.3941 -2.6249
H -0.5235 -0.8028 -4.4235
O 0.6544 -0.7661 -2.8188
C 0.8516 -0.3212 -1.5463
H -1.7598 0.2103 1.3646

Rotational constants (GHz): 1.303, 0.128, 0.121

O=[N+]([O-])c1ccc(/C=C\OCc2ccco2)cc1, C13H11NO4:

29
O=[N+]([O-])c1ccc(/C=C\OCc2ccco2)cc1 C13H11NO4
C -0.2378 -0.8746 -1.2972
C -1.1897 -1.7614 2.6855
O 3.4151 4.2808 -2.1316
H 2.7006 2.6753 -0.5138
H -0.9356 -2.3779 0.0028
H -0.1765 0.2246 -3.6908
H 1.0957 2.2195 -4.4414
C 0.4534 0.7573 -2.9913
N 2.7090 3.7137 -2.9537
O 2.5862 4.0607 -4.1203
H -0.8538 -1.3038 -2.0755
H -3.1338 0.2902 4.1309
H 1.4359 0.6850 0.2518
C 1.9582 2.5372 -2.5109
H -4.3214 -2.1079 3.5879
H 0.3243 -3.0009 1.9028
O 0.4176 -1.1486 0.9722
C 1.1567 1.8686 -3.4236
C -2.2848 -2.5632 2.7322
C 2.0677 2.1249 -1.1917
C 0.5376 0.3042 -1.6660
C -2.7598 -0.5993 3.6595
C 1.3577 1.0106 -0.7720
C 0.1721 -1.9459 2.1367
O -1.4654 -0.5548 3.2524
C -0.2944 -1.5130 -0.1192
H -2.3478 -3.5707 2.3597
C -3.3137 -1.8020 3.3727
H 0.9264 -1.6285 2.8518

Rotational constants (GHz): 1.171, 0.146, 0.140

O=[N+]([O-])c1ccc(CO/C=C\Cl)cc1, C9H8ClNO3:

22
O=[N+]([O-])c1ccc(CO/C=C\Cl)cc1 C9H8ClNO3
C -1.5696 -1.5784 1.8441
O 3.6580 1.7260 -2.2330
H 0.5811 2.2926 1.3371
C -0.4247 0.7030 0.2979
C -0.3842 -0.1647 -0.7918
Cl -2.8017 -3.3459 0.2539
H 2.4670 2.4042 -0.2844
O -2.2622 -0.5735 1.2566
C 1.6738 0.8233 -1.4843
C 0.6716 -0.1107 -1.6921
H -1.1763 -0.8873 -0.9291
C 1.6614 1.6985 -0.4096
H -1.2420 0.9133 2.2708
C -1.7434 -2.8557 1.5154
H 0.7276 -0.7743 -2.5402
N 2.7936 0.8851 -2.4323
H -0.8767 -1.3059 2.6326
O 2.7926 0.0925 -3.3620
H -1.2296 -3.6470 2.0329
C 0.6034 1.6260 0.4849
H -2.3347 1.4067 0.9724
C -1.5849 0.6719 1.2602

Rotational constants (GHz): 1.248, 0.273, 0.235

O=[N+]([O-])c1ccc(CO/C=C/F)cc1, C9H8FNO3:

22
O=[N+]([O-])c1ccc(CO/C=C/F)cc1 C9H8FNO3
H 1.5617 -0.6000 1.0265
H -3.2220 -0.9860 2.3364
H -1.4851 -1.3600 0.8364
C -0.5713 0.4661 -1.3769
C -1.1432 -0.3223 0.9246
O 3.8248 0.5667 -2.9905
H 3.1991 -0.1431 -0.8005
C 1.2242 -0.2377 0.0674
F -3.2674 -1.0268 4.3664
H -1.6245 0.6512 -1.5407
H -2.0148 0.3309 0.8204
C 0.3322 0.7204 -2.3989
C -1.3486 -0.4025 3.2540
N 2.6434 0.7666 -3.2292
C 1.6770 0.4911 -2.1582
H 0.0161 1.0962 -3.3588
H -0.8510 -0.2529 4.1994
C -2.6166 -0.8053 3.2079
O -0.5474 -0.1340 2.1935
C -0.1352 -0.0149 -0.1439
O 2.2064 1.1786 -4.2935
C 2.1424 0.0178 -0.9417

Rotational constants (GHz): 3.178, 0.222, 0.209

O=[N+]([O-])c1ccc(CO/C=C\F)cc1, C9H8FNO3:

22
O=[N+]([O-])c1ccc(CO/C=C\F)cc1 C9H8FNO3
C -1.2173 0.6469 0.4076
C 1.1088 0.0817 0.6734
C -0.6224 -1.6504 1.2392
C 1.4750 1.3545 0.2624
C -0.8703 1.9297 0.0037
H 1.8694 -0.6426 0.9282
O 0.2561 -2.6658 0.7589
C -0.6294 -2.6336 -1.5222
H -0.5178 -1.7024 2.3214
H 1.0762 -3.5678 -0.8531
H -0.4886 -2.9504 -2.5416
O -0.0474 4.3873 -0.7734
N 0.8522 3.6089 -0.4936
C 0.2367 -2.9544 -0.5637
F -1.7429 -1.8975 -1.3350
H -1.6550 -1.8741 0.9796
C 0.4735 2.2578 -0.0610
C -0.2364 -0.2791 0.7511
H -1.6135 2.6616 -0.2692
H -2.2596 0.3617 0.4415
O 2.0444 3.8733 -0.5462
H 2.5083 1.6547 0.1921

Rotational constants (GHz): 1.582, 0.350, 0.330